Conformers, computed (isolated molecules, atoms numbered as in the SMILES, hydrogens last, machine-learned potential, ±0.004 eV)

**O=CC/C=C/c1ccc(C(F)(F)F)cc1**

| conformer | shape | ΔE (eV) |
| --- | --- | --- |
| 1 | O1-C2-C3-C4 5°; C2-C3-C4-C5 129°; C4-C5-C6-C7 -161°; C8-C9-C10-F11 -82° | 0.000 |
| 2 | O1-C2-C3-C4 -116°; C2-C3-C4-C5 -113°; C4-C5-C6-C7 -18°; C8-C9-C10-F11 -97° | 0.016 |
| 3 | O1-C2-C3-C4 -120°; C2-C3-C4-C5 28°; C4-C5-C6-C7 -161°; C8-C9-C10-F11 35° | 0.049 |
| 4 | O1-C2-C3-C4 -1°; C2-C3-C4-C5 -2°; C4-C5-C6-C7 -163°; C8-C9-C10-F11 34° | 0.079 |

**O=CC/C=C\c1ccc(C(F)(F)F)cc1**

| conformer | shape | ΔE (eV) |
| --- | --- | --- |
| 1 | O1-C2-C3-C4 -114°; C2-C3-C4-C5 103°; C4-C5-C6-C7 144°; C8-C9-C10-F11 -43° | 0.000 |
| 2 | O1-C2-C3-C4 114°; C2-C3-C4-C5 -103°; C4-C5-C6-C7 38°; C8-C9-C10-F11 159° | 0.000 |
| 3 | O1-C2-C3-C4 11°; C2-C3-C4-C5 -104°; C4-C5-C6-C7 47°; C8-C9-C10-F11 -77° | 0.011 |
| 4 | O1-C2-C3-C4 -2°; C2-C3-C4-C5 -144°; C4-C5-C6-C7 141°; C8-C9-C10-F11 33° | 0.012 |

**O=CC/C=C/c1ccncc1**

| conformer | shape | ΔE (eV) |
| --- | --- | --- |
| 1 | O1-C2-C3-C4 5°; C2-C3-C4-C5 129°; C4-C5-C6-C7 15° | 0.000 |
| 2 | O1-C2-C3-C4 -115°; C2-C3-C4-C5 -108°; C4-C5-C6-C7 -13° | 0.013 |
| 3 | O1-C2-C3-C4 133°; C2-C3-C4-C5 -117°; C4-C5-C6-C7 -167° | 0.029 |
| 4 | O1-C2-C3-C4 -120°; C2-C3-C4-C5 23°; C4-C5-C6-C7 -163° | 0.048 |
| 5 | O1-C2-C3-C4 0°; C2-C3-C4-C5 -9°; C4-C5-C6-C7 -14° | 0.080 |

**O=CC/C=C\c1ccncc1**

| conformer | shape | ΔE (eV) |
| --- | --- | --- |
| 1 | O1-C2-C3-C4 116°; C2-C3-C4-C5 -103°; C4-C5-C6-C7 37° | 0.000 |
| 2 | O1-C2-C3-C4 10°; C2-C3-C4-C5 -104°; C4-C5-C6-C7 -135° | 0.010 |
| 3 | O1-C2-C3-C4 -116°; C2-C3-C4-C5 -123°; C4-C5-C6-C7 -45° | 0.045 |
| 4 | O1-C2-C3-C4 -153°; C2-C3-C4-C5 45°; C4-C5-C6-C7 33° | 0.069 |